Computed conformers (isolated molecules, atoms numbered as in the SMILES, hydrogens last, ±0.4 kJ/mol)

CC(C)(C)/C(Cc1cccs1)=N\O

conformer: shape | ΔE (kJ/mol)
1: C1-C2-C5-C6 -3°; C2-C5-C6-C7 -75°; C5-C6-C7-C8 -37°; C5-N12-O13-H28 -179° | 0.00
2: C1-C2-C5-C6 -117°; C2-C5-C6-C7 -180°; C5-C6-C7-C8 -99°; C5-N12-O13-H28 180° | 10.53

CC(C)(C)C/C(=N/O)B(O)O

1: C1-C2-C5-C6 68°; C2-C5-C6-N7 -93°; C6-N7-O8-H23 180°; C5-C6-B9-O10 13°; C6-B9-O10-H24 179°; hydrogen bond O11-H···O8 1.89 Å | 0.00
2: C1-C2-C5-C6 64°; C2-C5-C6-N7 -96°; C6-N7-O8-H23 180°; C5-C6-B9-O10 18°; C6-B9-O10-H24 -1°; hydrogen bond O11-H···O8 1.90 Å | 13.97
3: C1-C2-C5-C6 -180°; C2-C5-C6-N7 -95°; C6-N7-O8-H23 -2°; C5-C6-B9-O10 9°; C6-B9-O10-H24 -3°; hydrogen bond O8-H···O11 1.80 Å | 27.92

CC(C)(C)C/C(=N\O)B(O)O

1: C1-C2-C5-C6 -64°; C2-C5-C6-N7 95°; C6-N7-O8-H23 177°; C5-C6-B9-O10 174°; C6-B9-O10-H24 1°; hydrogen bond O10-H···N7 2.27 Å | 0.00
2: C1-C2-C5-C6 -64°; C2-C5-C6-N7 97°; C6-N7-O8-H23 178°; C5-C6-B9-O10 -21°; C6-B9-O10-H24 -180° | 29.92

CC(C)(C)C/C(=N/O)C(N)=O

1: C1-C2-C5-C6 -58°; C2-C5-C6-N7 -99°; C6-N7-O8-H23 178°; C5-C6-C9-N10 -147°; C6-C9-N10-H24 -175°; hydrogen bond N10-H···O8 2.00 Å | 0.00
2: C1-C2-C5-C6 -63°; C2-C5-C6-N7 1°; C6-N7-O8-H23 -179°; C5-C6-C9-N10 147°; C6-C9-N10-H24 21°; hydrogen bond N10-H···O8 1.99 Å | 11.77

CC(C)(C)C/C(=N/O)OC(F)(F)F

1: C1-C2-C5-C6 58°; C2-C5-C6-N7 97°; C6-N7-O8-H25 -179°; C5-C6-O9-C10 -65°; C6-O9-C10-F11 -160° | 0.00
2: C1-C2-C5-C6 -58°; C2-C5-C6-N7 104°; C6-N7-O8-H25 179°; C5-C6-O9-C10 132°; C6-O9-C10-F11 -20° | 3.36
3: C1-C2-C5-C6 -60°; C2-C5-C6-N7 -4°; C6-N7-O8-H25 180°; C5-C6-O9-C10 51°; C6-O9-C10-F11 43° | 6.02
4: C1-C2-C5-C6 60°; C2-C5-C6-N7 5°; C6-N7-O8-H25 180°; C5-C6-O9-C10 -79°; C6-O9-C10-F11 -44° | 6.56

CC(C)(C)C/C(=N/O)S(C)(=O)=O

1: C1-C2-C5-C6 -58°; C2-C5-C6-N7 -89°; C6-N7-O8-H24 -179°; C5-C6-S9-C10 125° | 0.00
2: C1-C2-C5-C6 -172°; C2-C5-C6-N7 -82°; C6-N7-O8-H24 176°; C5-C6-S9-C10 -129° | 2.84
3: C1-C2-C5-C6 64°; C2-C5-C6-N7 -5°; C6-N7-O8-H24 -177°; C5-C6-S9-C10 126° | 9.19